Computed bond strengths (gas phase, 298.15 K, ±0.02 eV)

C=C(Cl)C1CC1

| bond | radicals formed | bond dissociation enthalpy (eV) |
| --- | --- | --- |
| C-H | [CH]=C(Cl)C1CC1 + hydrogen atom ([H]) | 4.861 |
| C-C | C=[C]Cl + [CH]1CC1 | 4.756 |
| C-H | C=C(Cl)C1[CH]C1 + hydrogen atom ([H]) | 4.720 |
| C-H | C=C(Cl)[C]1CC1 + hydrogen atom ([H]) | 4.194 |
| C-Cl | C=[C]C1CC1 + chlorine atom ([Cl]) | 4.021 |

C=C(OC(F)(F)F)C1CC1

| bond | radicals formed | bond dissociation enthalpy (eV) |
| --- | --- | --- |
| C-F | C=C(O[C](F)F)C1CC1 + fluorine atom ([F]) | 5.506 |
| C-H | [CH]=C(OC(F)(F)F)C1CC1 + hydrogen atom ([H]) | 4.944 |
| C-C | C=[C]OC(F)(F)F + [CH]1CC1 | 4.880 |
| C-H | C=C(OC(F)(F)F)C1[CH]C1 + hydrogen atom ([H]) | 4.745 |
| C-O | C=[C]C1CC1 + [O]C(F)(F)F | 4.637 |
| C-H | C=C(OC(F)(F)F)[C]1CC1 + hydrogen atom ([H]) | 4.209 |
| C-O | C=C([O])C1CC1 + F[C](F)F | 3.280 |

C=C(Oc1ccccc1)C1CC1

| bond | radicals formed | bond dissociation enthalpy (eV) |
| --- | --- | --- |
| C-H | [CH]=C(Oc1ccccc1)C1CC1 + hydrogen atom ([H]) | 4.979 |
| C-H | C=C(Oc1[c]cccc1)C1CC1 + hydrogen atom ([H]) | 4.972 |
| C-H | C=C(Oc1cc[c]cc1)C1CC1 + hydrogen atom ([H]) | 4.914 |
| C-H | C=C(Oc1c[c]ccc1)C1CC1 + hydrogen atom ([H]) | 4.888 |
| C-C | C=[C]Oc1ccccc1 + [CH]1CC1 | 4.805 |
| C-H | C=C(Oc1ccccc1)C1[CH]C1 + hydrogen atom ([H]) | 4.768 |
| C-H | C=C(Oc1ccccc1)[C]1CC1 + hydrogen atom ([H]) | 4.276 |
| C-O | C=[C]C1CC1 + phenoxy radical ([O]c1ccccc1) | 3.411 |
| C-O | C=C([O])C1CC1 + phenyl radical ([c]1ccccc1) | 3.295 |

C=C(SC)C1CC1

| bond | radicals formed | bond dissociation enthalpy (eV) |
| --- | --- | --- |
| C-H | [CH]=C(SC)C1CC1 + hydrogen atom ([H]) | 4.820 |
| C-H | C=C(SC)C1[CH]C1 + hydrogen atom ([H]) | 4.687 |
| C-C | C=[C]SC + [CH]1CC1 | 4.501 |
| C-H | C=C(SC)[C]1CC1 + hydrogen atom ([H]) | 4.223 |
| C-H | [CH2]SC(=C)C1CC1 + hydrogen atom ([H]) | 4.072 |
| C-S | C=[C]C1CC1 + C[S] | 3.563 |
| C-S | C=C([S])C1CC1 + methyl radical ([CH3]) | 2.952 |

C=C(c1ccc(Cl)cc1)C1CC1

| bond | radicals formed | bond dissociation enthalpy (eV) |
| --- | --- | --- |
| C-H | C=C(c1c[c]c(Cl)cc1)C1CC1 + hydrogen atom ([H]) | 4.956 |
| C-C | C=[C]C1CC1 + Clc1cc[c]cc1 | 4.865 |
| C-H | C=C(c1[c]cc(Cl)cc1)C1CC1 + hydrogen atom ([H]) | 4.832 |
| C-H | [CH]=C(c1ccc(Cl)cc1)C1CC1 + hydrogen atom ([H]) | 4.817 |
| C-H | C=C(c1ccc(Cl)cc1)C1[CH]C1 + hydrogen atom ([H]) | 4.723 |
| C-C | C=[C]c1ccc(Cl)cc1 + [CH]1CC1 | 4.415 |
| C-Cl | C=C(c1cc[c]cc1)C1CC1 + chlorine atom ([Cl]) | 4.187 |
| C-H | C=C([C]1CC1)c1ccc(Cl)cc1 + hydrogen atom ([H]) | 4.123 |

C=C(c1ccc(F)cc1)C1CC1

| bond | radicals formed | bond dissociation enthalpy (eV) |
| --- | --- | --- |
| C-F | C=C(c1cc[c]cc1)C1CC1 + fluorine atom ([F]) | 5.462 |
| C-H | C=C(c1c[c]c(F)cc1)C1CC1 + hydrogen atom ([H]) | 4.985 |
| C-C | C=[C]C1CC1 + Fc1cc[c]cc1 | 4.865 |
| C-H | C=C(c1[c]cc(F)cc1)C1CC1 + hydrogen atom ([H]) | 4.836 |
| C-H | [CH]=C(c1ccc(F)cc1)C1CC1 + hydrogen atom ([H]) | 4.815 |
| C-H | C=C(c1ccc(F)cc1)C1[CH]C1 + hydrogen atom ([H]) | 4.724 |
| C-C | C=[C]c1ccc(F)cc1 + [CH]1CC1 | 4.440 |
| C-H | C=C([C]1CC1)c1ccc(F)cc1 + hydrogen atom ([H]) | 4.122 |

C=C(c1ccccc1)C1CC1

| bond | radicals formed | bond dissociation enthalpy (eV) |
| --- | --- | --- |
| C-H | C=C(c1c[c]ccc1)C1CC1 + hydrogen atom ([H]) | 4.875 |
| C-H | C=C(c1cc[c]cc1)C1CC1 + hydrogen atom ([H]) | 4.863 |
| C-H | C=C(c1[c]cccc1)C1CC1 + hydrogen atom ([H]) | 4.855 |
| C-C | C=[C]C1CC1 + phenyl radical ([c]1ccccc1) | 4.824 |
| C-H | [CH]=C(c1ccccc1)C1CC1 + hydrogen atom ([H]) | 4.818 |
| C-H | C=C(c1ccccc1)C1[CH]C1 + hydrogen atom ([H]) | 4.717 |
| C-C | C=[C]c1ccccc1 + [CH]1CC1 | 4.414 |
| C-H | C=C([C]1CC1)c1ccccc1 + hydrogen atom ([H]) | 4.121 |

C=CC(=CC(=C)C)C1CC1

| bond | radicals formed | bond dissociation enthalpy (eV) |
| --- | --- | --- |
| C-H | [CH]=C(C)C=C(C=C)C1CC1 + hydrogen atom ([H]) | 4.858 |
| C-C | [CH]=C(C=C)C1CC1 + C=[C]C | 4.835 |
| C-H | [CH]=CC(=CC(=C)C)C1CC1 + hydrogen atom ([H]) | 4.832 |
| C-H | C=CC(=CC(=C)C)C1[CH]C1 + hydrogen atom ([H]) | 4.708 |
| C-C | vinyl radical ([CH]=C) + C=C(C)C=[C]C1CC1 | 4.698 |
| C-H | C=CC(=[C]C(=C)C)C1CC1 + hydrogen atom ([H]) | 4.353 |
| C-C | C=C[C]=CC(=C)C + [CH]1CC1 | 4.239 |
| C-H | C=[C]C(=CC(=C)C)C1CC1 + hydrogen atom ([H]) | 4.137 |
| C-H | C=CC(=CC(=C)C)[C]1CC1 + hydrogen atom ([H]) | 4.052 |
| C-H | [CH2]C(=C)C=C(C=C)C1CC1 + hydrogen atom ([H]) | 3.873 |
| C-C | C=[C]C=C(C=C)C1CC1 + methyl radical ([CH3]) | 3.606 |